# Computed acidities of OCCC=NCC1CC1 (isolated molecules, 298.15 K, machine-learned potential, ±0.02 eV)

ion formed       atom  deprotonation enthalpy (eV)
[O-]CCC=NCC1CC1  O     16.109